# Calculated tautomeric equilibria (isolated molecules, 298.15 K, ±1.7 kJ/mol)

tautomer A: tautomer B, ΔH (A to B) (kJ/mol), ΔG (A to B) (kJ/mol)
- CN(C)C1=CCC(=N)S1: CN(C)c1ccc(N)s1, -17.2, -18.0